Computed geometry and vibrations (isolated molecules, Å, at the energy minimum)

**CCc1cccc(/C=C\CS(C)(=O)=O)c1, C12H16O2S**

Harmonic vibrations (cm^-1): 18, 26, 33, 56, 103, 123, 146, 195, 206, 214, 250, 294, 307, 315, 356, 377, 439, 448, 464, 486, 513, 551, 588, 673, 695, 720, 740, 762, 791, 808, 834, 893, 912, 921, 934, 969, 985, 996, 998, 1003, 1017, 1037, 1073, 1092, 1122, 1159, 1177, 1186, 1197, 1255, 1266, 1268, 1285, 1330, 1343, 1349, 1362, 1376, 1412, 1424, 1449, 1460, 1461, 1471, 1495, 1504, 1514, 1525, 1631, 1650, 1692, 3036, 3045, 3062, 3072, 3085, 3116, 3120, 3147, 3152, 3155, 3168, 3173, 3177, 3184, 3190, 3202
Zero-point energy: 675 kJ/mol
Entropy at 298.15 K (vibrations below 60 cm^-1 counted as 60): 522.9 J/(mol K)
Rotational constants (GHz): 0.907, 0.296, 0.267

31
CCc1cccc(/C=C\CS(C)(=O)=O)c1
C -2.554 -2.593 -0.312
C -1.670 -2.831 0.912
C -0.908 -1.594 1.298
C -1.422 -0.699 2.236
C -0.729 0.462 2.559
C 0.478 0.754 1.936
C 1.004 -0.117 0.980
C 2.270 0.161 0.273
C 2.574 1.283 -0.392
C 1.661 2.447 -0.585
S 1.025 2.514 -2.254
C 0.021 1.064 -2.365
O 2.126 2.369 -3.162
O 0.168 3.660 -2.341
C 0.308 -1.293 0.689
H -3.105 -3.494 -0.579
H -1.950 -2.296 -1.170
H -3.272 -1.798 -0.118
H -0.968 -3.640 0.703
H -2.287 -3.153 1.751
H -2.362 -0.921 2.725
H -1.125 1.137 3.304
H 1.029 1.644 2.209
H 2.996 -0.645 0.259
H 3.525 1.343 -0.904
H 2.174 3.403 -0.478
H 0.792 2.437 0.067
H -0.402 1.079 -3.367
H -0.765 1.116 -1.616
H 0.645 0.187 -2.225
H 0.723 -1.986 -0.035

**CN(C)C/C=C/c1cccc(Br)c1, C11H14BrN**

Harmonic vibrations (cm^-1): 19, 50, 53, 88, 112, 166, 219, 250, 256, 275, 282, 318, 325, 383, 421, 434, 441, 512, 571, 625, 682, 695, 784, 828, 870, 897, 904, 921, 986, 992, 999, 1012, 1055, 1069, 1096, 1111, 1121, 1130, 1179, 1185, 1212, 1230, 1271, 1298, 1308, 1321, 1336, 1354, 1398, 1442, 1458, 1470, 1489, 1492, 1504, 1506, 1509, 1518, 1612, 1639, 1708, 2920, 2932, 2940, 3046, 3077, 3085, 3124, 3134, 3139, 3158, 3180, 3199, 3208, 3217
Zero-point energy: 591 kJ/mol
Entropy at 298.15 K (vibrations below 60 cm^-1 counted as 60): 491.7 J/(mol K)
Rotational constants (GHz): 1.097, 0.204, 0.180

27
CN(C)C/C=C/c1cccc(Br)c1
C -2.139 3.614 0.799
N -1.519 2.488 0.126
C -2.539 1.568 -0.345
C -0.585 1.820 1.020
C 0.236 0.798 0.301
C 0.330 -0.479 0.681
C 1.119 -1.526 0.020
C 0.882 -2.863 0.346
C 1.586 -3.887 -0.277
C 2.546 -3.597 -1.237
C 2.786 -2.264 -1.551
Br 4.094 -1.849 -2.851
C 2.097 -1.232 -0.937
H -2.720 3.305 1.682
H -2.811 4.124 0.111
H -1.374 4.319 1.119
H -3.148 1.168 0.482
H -3.198 2.083 -1.040
H -2.076 0.730 -0.862
H 0.076 2.587 1.430
H -1.104 1.348 1.872
H 0.756 1.156 -0.581
H -0.243 -0.804 1.545
H 0.133 -3.100 1.090
H 1.385 -4.917 -0.017
H 3.102 -4.381 -1.729
H 2.327 -0.209 -1.196

**CN(C)C/C=C/c1cccc(C(C)(C)C)c1, C15H23N**

Harmonic vibrations (cm^-1): 16, 34, 54, 58, 90, 117, 127, 216, 231, 236, 256, 270, 275, 282, 309, 320, 326, 337, 350, 385, 388, 408, 438, 463, 477, 530, 538, 613, 640, 710, 712, 794, 833, 834, 884, 910, 924, 938, 946, 956, 962, 990, 995, 1000, 1016, 1048, 1054, 1055, 1069, 1109, 1120, 1129, 1139, 1179, 1192, 1212, 1229, 1246, 1246, 1272, 1306, 1309, 1318, 1321, 1355, 1358, 1399, 1400, 1401, 1429, 1441, 1468, 1470, 1487, 1489, 1490, 1492, 1493, 1504, 1506, 1507, 1513, 1518, 1522, 1528, 1627, 1651, 1708, 2918, 2930, 2938, 3028, 3028, 3033, 3046, 3076, 3084, 3103, 3103, 3109, 3110, 3115, 3118, 3124, 3133, 3134, 3157, 3172, 3182, 3199, 3210
Zero-point energy: 912 kJ/mol
Entropy at 298.15 K (vibrations below 60 cm^-1 counted as 60): 553.6 J/(mol K)
Rotational constants (GHz): 0.975, 0.213, 0.190

39
CN(C)C/C=C/c1cccc(C(C)(C)C)c1
C 0.317 -2.419 3.695
N 1.685 -2.029 3.405
C 2.601 -2.754 4.266
C 2.008 -2.277 2.006
C 1.230 -1.390 1.089
C 0.467 -1.844 0.089
C -0.322 -1.037 -0.850
C -1.239 -1.676 -1.681
C -2.023 -0.937 -2.559
C -1.894 0.442 -2.618
C -0.970 1.114 -1.805
C -0.851 2.632 -1.902
C -0.483 3.026 -3.337
C -2.196 3.268 -1.532
C 0.217 3.190 -0.965
C -0.195 0.357 -0.934
H -0.372 -1.859 3.068
H 0.149 -3.494 3.517
H 0.092 -2.205 4.738
H 3.624 -2.442 4.062
H 2.535 -3.844 4.121
H 2.374 -2.535 5.307
H 1.837 -3.333 1.734
H 3.076 -2.080 1.881
H 1.309 -0.327 1.289
H 0.391 -2.919 -0.047
H -1.342 -2.753 -1.633
H -2.738 -1.438 -3.198
H -2.515 1.000 -3.306
H 0.475 2.591 -3.622
H -1.233 2.687 -4.051
H -0.406 4.111 -3.418
H -2.477 3.005 -0.511
H -2.992 2.935 -2.197
H -2.129 4.354 -1.602
H 1.204 2.788 -1.198
H -0.009 2.972 0.079
H 0.264 4.274 -1.078
H 0.533 0.847 -0.306

**CN(C)C/C=C\c1cccc(C(C)(C)C)c1, C15H23N**

Harmonic vibrations (cm^-1): 22, 43, 55, 83, 110, 124, 138, 225, 230, 234, 270, 275, 277, 300, 320, 328, 332, 349, 383, 392, 408, 426, 448, 462, 489, 531, 539, 627, 680, 704, 723, 758, 815, 836, 878, 922, 931, 944, 956, 960, 963, 973, 995, 1001, 1014, 1048, 1054, 1058, 1065, 1082, 1112, 1123, 1146, 1179, 1192, 1212, 1224, 1244, 1246, 1265, 1301, 1310, 1315, 1324, 1361, 1390, 1398, 1402, 1429, 1439, 1448, 1461, 1468, 1486, 1490, 1490, 1491, 1497, 1505, 1507, 1510, 1512, 1518, 1522, 1528, 1624, 1650, 1692, 2917, 2932, 2940, 3027, 3029, 3034, 3068, 3070, 3082, 3101, 3103, 3109, 3112, 3116, 3117, 3118, 3130, 3140, 3165, 3172, 3180, 3189, 3197
Zero-point energy: 914 kJ/mol
Entropy at 298.15 K (vibrations below 60 cm^-1 counted as 60): 542.0 J/(mol K)
Rotational constants (GHz): 0.683, 0.384, 0.273

39
CN(C)C/C=C\c1cccc(C(C)(C)C)c1
C 0.875 3.158 -2.196
N 0.950 1.761 -1.809
C 2.296 1.260 -2.017
C 0.009 0.945 -2.577
C -1.423 1.366 -2.439
C -2.312 0.856 -1.575
C -2.065 -0.152 -0.532
C -3.052 -1.098 -0.255
C -2.839 -2.057 0.727
C -1.655 -2.064 1.452
C -0.659 -1.108 1.216
C 0.609 -1.121 2.063
C 0.234 -0.966 3.542
C 1.340 -2.454 1.866
C 1.562 0.013 1.693
C -0.880 -0.163 0.217
H 1.091 3.306 -3.267
H 1.600 3.730 -1.620
H -0.117 3.551 -1.986
H 2.350 0.215 -1.711
H 2.998 1.834 -1.415
H 2.606 1.325 -3.072
H 0.276 0.970 -3.648
H 0.121 -0.086 -2.238
H -1.783 2.109 -3.140
H -3.340 1.196 -1.655
H -3.978 -1.086 -0.814
H -3.600 -2.796 0.934
H -1.514 -2.813 2.219
H 1.134 -0.974 4.158
H -0.289 -0.024 3.709
H -0.412 -1.775 3.879
H 1.636 -2.581 0.825
H 2.238 -2.484 2.486
H 0.710 -3.298 2.143
H 2.446 -0.039 2.329
H 1.888 -0.055 0.655
H 1.099 0.989 1.837
H -0.148 0.608 0.015

**CN(C)C/C=C/c1cccc(C=O)c1, C12H15NO**

Harmonic vibrations (cm^-1): 17, 52, 63, 85, 111, 129, 189, 222, 242, 257, 278, 285, 323, 381, 408, 437, 441, 448, 508, 568, 631, 657, 697, 786, 796, 828, 885, 927, 935, 956, 992, 998, 1002, 1016, 1022, 1055, 1069, 1110, 1120, 1129, 1171, 1180, 1192, 1213, 1255, 1282, 1308, 1317, 1323, 1344, 1357, 1396, 1419, 1442, 1468, 1475, 1489, 1492, 1505, 1506, 1518, 1522, 1634, 1648, 1709, 1756, 2921, 2929, 2934, 2941, 3047, 3077, 3084, 3125, 3133, 3141, 3158, 3176, 3186, 3190, 3206
Zero-point energy: 641 kJ/mol
Entropy at 298.15 K (vibrations below 60 cm^-1 counted as 60): 495.7 J/(mol K)
Rotational constants (GHz): 1.607, 0.251, 0.229

29
CN(C)C/C=C/c1cccc(C=O)c1
C 1.172 0.107 -4.517
N 1.016 0.491 -3.126
C 2.263 0.280 -2.410
C -0.070 -0.262 -2.514
C -0.408 0.259 -1.155
C -0.456 -0.504 -0.059
C -0.789 -0.057 1.299
C -1.327 1.211 1.571
C -1.608 1.607 2.870
C -1.362 0.740 3.931
C -0.840 -0.523 3.677
C -0.586 -1.441 4.806
O -0.141 -2.560 4.692
C -0.560 -0.918 2.369
H 1.432 -0.957 -4.631
H 0.244 0.294 -5.056
H 1.961 0.702 -4.972
H 3.049 0.876 -2.869
H 2.154 0.587 -1.372
H 2.574 -0.777 -2.426
H 0.166 -1.339 -2.452
H -0.941 -0.159 -3.166
H -0.611 1.323 -1.103
H -0.208 -1.557 -0.152
H -1.537 1.890 0.756
H -2.023 2.588 3.055
H -1.578 1.038 4.949
H -0.834 -1.032 5.802
H -0.153 -1.907 2.203

**CN(C)C/C=C\c1cccc(C=O)c1, C12H15NO**

Harmonic vibrations (cm^-1): 24, 48, 58, 107, 126, 138, 200, 222, 245, 260, 281, 301, 390, 404, 427, 436, 447, 454, 519, 562, 656, 682, 703, 736, 755, 818, 887, 932, 943, 964, 980, 1000, 1013, 1015, 1022, 1058, 1069, 1082, 1110, 1124, 1162, 1182, 1186, 1212, 1240, 1260, 1308, 1312, 1318, 1349, 1376, 1418, 1442, 1444, 1469, 1477, 1488, 1492, 1505, 1506, 1516, 1518, 1630, 1650, 1694, 1754, 2931, 2936, 2940, 2945, 3040, 3078, 3080, 3125, 3128, 3146, 3167, 3175, 3180, 3204, 3210
Zero-point energy: 642 kJ/mol
Entropy at 298.15 K (vibrations below 60 cm^-1 counted as 60): 488.5 J/(mol K)
Rotational constants (GHz): 0.986, 0.392, 0.311

29
CN(C)C/C=C\c1cccc(C=O)c1
C -3.122 0.335 0.862
N -2.177 1.115 1.641
C -2.144 0.626 3.008
C -0.846 1.040 1.052
C -0.806 1.756 -0.262
C -0.098 1.431 -1.352
C 0.833 0.304 -1.507
C 0.931 -0.329 -2.756
C 1.784 -1.404 -2.957
C 2.575 -1.863 -1.909
C 2.508 -1.230 -0.671
C 3.363 -1.709 0.434
O 3.363 -1.242 1.551
C 1.647 -0.151 -0.473
H -3.161 0.704 -0.161
H -2.848 -0.732 0.831
H -4.114 0.424 1.300
H -1.456 1.229 3.598
H -1.824 -0.426 3.067
H -3.137 0.706 3.446
H -0.152 1.518 1.749
H -0.519 -0.005 0.939
H -1.450 2.627 -0.314
H -0.233 2.043 -2.237
H 0.320 0.031 -3.573
H 1.833 -1.881 -3.925
H 3.248 -2.699 -2.049
H 4.028 -2.553 0.177
H 1.654 0.336 0.492